Distorted molecules: calculated forces (kJ/mol/Å, ±0.9) and positions (Å); atoms in the order of the SMILES, hydrogens last

**COC(C[N+](=O)[O-])(OC)B(O)O**

Energy above the relaxed shape: 44.0 kJ/mol

atom Fx Fy Fz x y z
C1 30.0 -186.4 300.1 0.852 -0.057 2.193
O2 -0.8 25.1 -132.1 -0.271 -0.394 1.453
C3 -155.0 91.8 121.0 -0.027 -0.194 0.048
C4 37.0 60.3 -118.4 -1.311 -0.758 -0.533
N5 22.0 6.5 -133.0 -1.303 -0.485 -2.006
O6 21.9 -15.7 62.0 -2.277 0.050 -2.527
O7 -51.9 12.3 84.3 -0.302 -0.829 -2.649
O8 61.1 -40.4 -3.7 0.111 1.188 -0.251
C9 87.5 -74.1 -34.7 -0.928 2.088 0.169
B10 26.8 -207.1 -26.3 1.286 -0.897 -0.431
O11 -347.9 246.9 149.7 1.376 -2.272 -0.267
O12 82.2 15.7 -24.7 2.305 -0.229 -0.953
H13 -43.0 67.4 -31.1 1.688 -0.792 2.070
H14 35.7 28.9 -100.8 0.534 -0.217 3.268
H15 25.3 81.7 -51.7 1.177 0.952 2.125
H16 -14.9 -2.3 25.2 -2.201 -0.290 -0.150
H17 -11.9 -78.1 35.3 -1.314 -1.819 -0.471
H18 -26.7 7.7 31.5 -0.484 3.064 -0.005
H19 -68.8 20.8 4.7 -1.751 1.937 -0.506
H20 -21.5 33.0 -6.0 -1.165 1.877 1.210
H21 323.8 -142.6 -146.5 2.129 -2.615 -0.614
H22 -11.1 48.7 -4.8 2.103 0.697 -1.045

**C=C/C=C(\C(=O)O)P(C)C**

Energy above the relaxed shape: 94.6 kJ/mol

atom Fx Fy Fz x y z
C1 193.2 -98.0 7.7 0.505 3.547 -1.436
C2 33.8 -122.5 -97.2 -0.024 2.586 -0.664
C3 -294.6 -88.0 390.2 0.550 1.240 -0.693
C4 167.3 229.9 -251.2 0.083 0.141 0.068
C5 191.9 76.5 -55.3 -1.142 0.201 0.850
O6 -309.6 -296.3 -14.9 -1.954 -0.633 0.772
O7 62.7 190.8 104.5 -1.246 1.203 1.679
P8 141.6 64.6 75.0 0.974 -1.421 -0.210
C9 1.2 12.7 119.2 -0.160 -2.435 -1.143
C10 72.0 -119.3 -173.0 0.853 -2.132 1.485
H11 -62.8 147.0 -11.0 0.054 4.481 -1.506
H12 -160.8 -13.6 48.1 1.536 3.449 -1.911
H13 -31.1 55.3 4.5 -0.948 2.660 -0.129
H14 242.1 -56.4 -165.8 1.459 1.163 -1.132
H15 -50.8 -13.8 17.4 -2.049 1.097 2.185
H16 3.1 71.6 -200.2 -0.333 -2.019 -2.073
H17 -149.7 -23.6 88.5 -1.093 -2.476 -0.679
H18 55.2 -119.8 -29.3 0.240 -3.405 -1.210
H19 -17.8 -19.4 -31.6 1.329 -3.110 1.540
H20 118.1 159.5 119.6 1.356 -1.588 2.203
H21 -205.0 -37.3 54.7 -0.133 -2.198 1.789

**C=C[C@@H](C[C@H](C=C)C(=C)C)OC(F)(F)F**

Energy above the relaxed shape: 914.8 kJ/mol

atom Fx Fy Fz x y z
C1 -2927.6 1334.0 1535.9 -2.578 2.417 -0.744
C2 2530.9 -1040.1 -1033.6 -1.716 2.010 -1.229
C3 -136.5 -256.7 -480.7 -0.549 1.376 -0.462
C4 509.3 163.5 311.6 -0.595 -0.115 -1.028
C5 63.4 357.2 589.5 0.485 -1.035 -0.399
C6 -412.4 -351.4 -240.0 0.710 -2.285 -0.922
C7 612.6 -446.3 -174.4 1.739 -2.747 -1.517
C8 -208.8 184.5 -711.3 0.166 -1.347 1.235
C9 -705.7 -64.0 451.7 -1.055 -1.208 1.561
C10 733.9 -159.7 60.8 1.201 -1.606 2.047
O11 -114.9 96.8 129.4 0.695 1.995 -0.815
C12 -23.5 -1212.4 -170.5 1.149 2.811 0.256
F13 -8.6 134.9 10.7 1.343 1.795 1.275
F14 632.9 336.3 -153.8 2.251 3.152 -0.062
F15 -512.0 614.7 276.7 0.404 3.614 0.681
H16 159.1 -75.7 -146.6 -2.976 2.461 0.358
H17 192.4 -105.5 -2.1 -3.492 2.999 -1.211
H18 72.2 -11.7 -279.8 -1.495 2.264 -2.190
H19 0.0 55.3 283.5 -0.791 1.251 0.520
H20 142.7 71.6 -382.5 -0.288 -0.079 -1.979
H21 -387.2 -149.3 66.6 -1.479 -0.546 -1.176
H22 -158.9 -6.3 -136.9 1.514 -0.548 -0.152
H23 65.2 124.6 90.4 -0.167 -2.994 -1.143
H24 -100.3 274.6 73.6 1.870 -3.894 -1.897
H25 -133.0 46.5 -7.9 2.801 -2.373 -1.466
H26 111.1 71.1 -257.5 -1.391 -1.472 2.722
H27 251.5 -19.8 6.6 -2.085 -1.002 1.055
H28 34.5 -4.9 72.8 0.881 -1.932 3.012
H29 -177.5 138.5 143.2 1.945 -2.423 1.511
H30 -105.1 -100.0 74.4 1.932 -0.715 2.009

**CC(C)(C)CC(=O)C(=O)CC(F)(F)F**

Energy above the relaxed shape: 456.9 kJ/mol

atom Fx Fy Fz x y z
C1 721.0 622.4 -116.0 1.645 -0.076 1.447
C2 80.0 -287.8 -163.8 1.067 1.081 0.629
C3 -197.1 309.9 238.6 1.885 2.339 0.562
C4 -46.7 -20.1 356.9 -0.346 1.246 1.068
C5 -116.9 -76.2 -362.4 1.106 0.626 -0.831
C6 474.5 -157.7 350.4 0.273 -0.685 -1.203
O7 -342.2 394.4 -163.2 0.920 -1.806 -0.954
C8 178.7 505.7 -333.0 -1.182 -0.634 -1.536
O9 141.6 -259.4 213.9 -1.684 0.413 -2.071
C10 -748.6 -94.4 222.3 -1.792 -1.855 -1.612
C11 359.5 -207.8 -321.4 -2.549 -2.132 -0.179
F12 -398.1 317.6 162.6 -3.258 -1.132 -0.035
F13 77.0 126.8 68.3 -3.260 -3.296 -0.256
F14 -42.5 -94.0 13.7 -1.647 -2.138 0.815
H15 -71.1 4.1 204.2 1.912 0.245 2.403
H16 -324.7 4.2 24.9 2.942 -0.137 1.135
H17 -229.3 -537.3 -71.7 1.394 -0.987 1.276
H18 213.9 -200.0 88.2 1.188 3.197 0.032
H19 -15.3 -17.4 -101.0 1.970 2.718 1.635
H20 -34.6 -24.3 -77.6 2.932 2.278 0.275
H21 119.1 145.7 -51.5 -0.970 0.278 1.193
H22 -117.6 86.9 -47.2 -0.788 1.931 0.403
H23 -50.2 -61.9 -226.1 -0.275 1.683 2.179
H24 -21.7 -3.3 90.7 2.107 0.393 -1.246
H25 -18.4 -66.8 104.3 0.790 1.448 -1.550
H26 335.3 -389.3 -115.1 -1.353 -2.724 -1.660
H27 74.2 -19.8 11.1 -2.690 -1.788 -2.262